**Electron affinities of radicals (calculated, gas phase, 298.15 K, machine-learned potential, ±0.02 eV)**

radical	anion	electron affinity (eV)
CC(C)c1cocc1C[NH]	CC(C)c1cocc1C[NH-]	1.079
C=C(C)[CH]C(=O)OCCC	C=C(C)[CH-]C(=O)OCCC	1.774